Conformers (calculated, isolated molecules, atoms numbered as in the SMILES, hydrogens last, ±0.4 kJ/mol)

CC(C)c1cnc(C(=O)c2cnno2)nn1

conformer: shape | energy above the lowest (kJ/mol)
- 1: C1-C2-C4-C5 120°; N6-C7-C8-O9 3°; C7-C8-C10-C11 1° | 0.0
- 2: C1-C2-C4-C5 62°; N6-C7-C8-O9 0°; C7-C8-C10-C11 1° | 1.0
- 3: C1-C2-C4-C5 128°; N6-C7-C8-O9 -36°; C7-C8-C10-C11 162° | 5.9
- 4: C1-C2-C4-C5 118°; N6-C7-C8-O9 180°; C7-C8-C10-C11 1° | 7.1
- 5: C1-C2-C4-C5 62°; N6-C7-C8-O9 179°; C7-C8-C10-C11 1° | 8.8

CC(C)c1cnc([C@@](C)([C@H]2CCCCN2)[N+](=O)[O-])[nH]1

- 1: C1-C2-C4-C5 116°; N6-C7-C8-C9 10°; C7-C8-C10-C11 -56°; C7-C8-N16-O17 -172°; C8 on C10 equatorial; hydrogen bond N19-H···N15 2.14 Å | 0.0
- 2: C1-C2-C4-C5 122°; N6-C7-C8-C9 12°; C7-C8-C10-C11 -57°; C7-C8-N16-O17 -172°; C8 on C10 equatorial; hydrogen bond N19-H···N15 2.15 Å | 0.4
- 3: C1-C2-C4-C5 116°; N6-C7-C8-C9 -32°; C7-C8-C10-C11 -66°; C7-C8-N16-O17 177°; C8 on C10 equatorial | 12.9
- 4: C1-C2-C4-C5 -121°; N6-C7-C8-C9 -33°; C7-C8-C10-C11 -66°; C7-C8-N16-O17 177°; C8 on C10 equatorial; hydrogen bond N19-H···O18 2.14 Å | 12.9
- 5: C1-C2-C4-C5 121°; N6-C7-C8-C9 73°; C7-C8-C10-C11 170°; C7-C8-N16-O17 -62°; C8 on C10 equatorial; hydrogen bond N19-H···N15 2.10 Å | 16.0

CC(C)c1cnc(C(C)C)nn1

- 1: C1-C2-C4-C5 119°; N6-C7-C8-C9 61° | 0.0
- 2: C1-C2-C4-C5 62°; N6-C7-C8-C9 -119° | 3.7

CC(C)c1cnc(CCOC[Si](C)(C)C)o1

- 1: C1-C2-C4-C5 120°; N6-C7-C8-C9 66°; C7-C8-C9-O10 62°; C8-C9-O10-C11 -171°; C9-O10-C11-Si12 176° | 0.0
- 2: C1-C2-C4-C5 118°; N6-C7-C8-C9 116°; C7-C8-C9-O10 -44°; C8-C9-O10-C11 -66°; C9-O10-C11-Si12 175° | 0.4
- 3: C1-C2-C4-C5 118°; N6-C7-C8-C9 1°; C7-C8-C9-O10 179°; C8-C9-O10-C11 -179°; C9-O10-C11-Si12 179° | 2.6
- 4: C1-C2-C4-C5 -6°; N6-C7-C8-C9 83°; C7-C8-C9-O10 178°; C8-C9-O10-C11 177°; C9-O10-C11-Si12 179° | 3.3
- 5: C1-C2-C4-C5 116°; N6-C7-C8-C9 72°; C7-C8-C9-O10 68°; C8-C9-O10-C11 -89°; C9-O10-C11-Si12 -174° | 4.2

CC(C)c1cnc(CN/C=C(/C=N/O)c2cocn2)c(F)n1

- 1: C1-C2-C4-C5 -123°; N6-C7-C8-N9 91°; C7-C8-N9-C10 85°; C8-N9-C10-C11 -163°; C10-C11-C12-N13 180°; hydrogen bond N9-H···N19 1.99 Å | 0.0
- 2: C1-C2-C4-C5 -124°; N6-C7-C8-N9 4°; C7-C8-N9-C10 176°; C8-N9-C10-C11 173°; C10-C11-C12-N13 180°; hydrogen bond N9-H···N19 2.04 Å | 2.9
- 3: C1-C2-C4-C5 118°; N6-C7-C8-N9 -21°; C7-C8-N9-C10 77°; C8-N9-C10-C11 -166°; C10-C11-C12-N13 180°; hydrogen bond N9-H···N19 1.99 Å | 3.9
- 4: C1-C2-C4-C5 57°; N6-C7-C8-N9 100°; C7-C8-N9-C10 -72°; C8-N9-C10-C11 162°; C10-C11-C12-N13 -180°; hydrogen bond N9-H···N19 2.00 Å | 4.0
- 5: C1-C2-C4-C5 -14°; N6-C7-C8-N9 7°; C7-C8-N9-C10 173°; C8-N9-C10-C11 174°; C10-C11-C12-N13 -180°; hydrogen bond N9-H···N19 2.04 Å | 5.9

CC(C)c1cnc(CN/C=C(/C=N\O)c2cocn2)c(F)n1

- 1: C1-C2-C4-C5 114°; N6-C7-C8-N9 -111°; C7-C8-N9-C10 74°; C8-N9-C10-C11 -167°; C10-C11-C12-N13 12°; hydrogen bond N9-H···N19 1.97 Å | 0.0
- 2: C1-C2-C4-C5 119°; N6-C7-C8-N9 -94°; C7-C8-N9-C10 -92°; C8-N9-C10-C11 169°; C10-C11-C12-N13 14°; hydrogen bond N9-H···N19 1.98 Å | 1.1
- 3: C1-C2-C4-C5 122°; N6-C7-C8-N9 92°; C7-C8-N9-C10 87°; C8-N9-C10-C11 -167°; C10-C11-C12-N13 -16°; hydrogen bond N9-H···N19 1.98 Å | 1.2
- 4: C1-C2-C4-C5 119°; N6-C7-C8-N9 37°; C7-C8-N9-C10 92°; C8-N9-C10-C11 -166°; C10-C11-C12-N13 -16°; hydrogen bond N9-H···N19 1.99 Å | 3.5
- 5: C1-C2-C4-C5 121°; N6-C7-C8-N9 103°; C7-C8-N9-C10 -69°; C8-N9-C10-C11 163°; C10-C11-C12-N13 150°; hydrogen bond N9-H···N19 1.99 Å | 5.9